## Conformers, calculated (isolated molecules, atoms numbered as in the SMILES, hydrogens last, from a machine-learned potential, ±0.1 kcal/mol)

### CC#CNC(=S)NC

conformer,shape,relative energy (kcal/mol)
1,C3-N4-C5-S6 -179°; N4-C5-N7-C8 -179°,0.00
2,C3-N4-C5-S6 0°; N4-C5-N7-C8 176°,6.29
3,C3-N4-C5-S6 0°; N4-C5-N7-C8 1°,6.63
4,C3-N4-C5-S6 180°; N4-C5-N7-C8 0°,7.04

16
CC#CNC(=S)NC conformer 1, 0.00 kcal/mol
C 2.350 -2.280 0.635
C 1.757 -1.104 0.005
C 1.297 -0.130 -0.541
N 0.726 0.947 -1.115
C -0.549 1.394 -0.833
S -1.163 2.725 -1.610
N -1.203 0.678 0.086
C -2.554 0.988 0.499
H 1.729 -3.161 0.481
H 3.327 -2.479 0.197
H 2.485 -2.131 1.704
H 1.220 1.481 -1.809
H -0.732 -0.119 0.483
H -3.236 0.930 -0.347
H -2.606 1.994 0.909
H -2.847 0.267 1.257

16
CC#CNC(=S)NC conformer 2, 6.29 kcal/mol
C -0.250 -3.904 0.586
C -0.061 -2.544 0.092
C 0.084 -1.407 -0.274
N 0.251 -0.144 -0.725
C 0.032 0.978 0.047
S -0.471 0.909 1.615
N 0.284 2.129 -0.618
C 0.034 3.427 -0.027
H 0.682 -4.466 0.557
H -0.592 -3.871 1.619
H -0.994 -4.438 -0.001
H 0.699 -0.032 -1.620
H 0.368 2.088 -1.619
H 0.368 4.186 -0.730
H -1.024 3.567 0.194
H 0.590 3.521 0.902

16
CC#CNC(=S)NC conformer 3, 6.63 kcal/mol
C 2.782 -0.576 -2.521
C 1.760 -0.405 -1.495
C 0.893 -0.240 -0.678
N -0.057 -0.078 0.273
C -1.214 0.632 0.072
S -1.590 1.375 -1.356
N -2.027 0.672 1.150
C -1.769 0.063 2.434
H 2.431 -0.152 -3.460
H 3.706 -0.071 -2.245
H 3.000 -1.629 -2.686
H 0.111 -0.508 1.165
H -2.872 1.193 1.003
H -0.866 0.465 2.898
H -1.680 -1.023 2.356
H -2.606 0.281 3.090

16
CC#CNC(=S)NC conformer 4, 7.04 kcal/mol
C -2.052 0.293 2.196
C -0.941 0.644 1.317
C -0.022 0.897 0.580
N 1.018 1.286 -0.194
C 1.651 0.640 -1.225
S 2.917 1.412 -1.988
N 1.252 -0.584 -1.602
C 0.195 -1.440 -1.088
H -2.164 1.046 2.973
H -1.877 -0.665 2.682
H -2.989 0.235 1.645
H 1.419 2.193 -0.018
H 1.805 -0.931 -2.365
H 0.357 -1.696 -0.044
H 0.214 -2.352 -1.677
H -0.783 -0.978 -1.191

### C=CC[C@@H](C=O)/C=C/C1CCC1

conformer,shape,relative energy (kcal/mol)
1,C1-C2-C3-C4 -119°; C2-C3-C4-C5 173°; C3-C4-C5-O6 7°; C3-C4-C7-C8 128°; C7-C8-C9-C10 128°,0.00
2,C1-C2-C3-C4 -115°; C2-C3-C4-C5 -69°; C3-C4-C5-O6 -3°; C3-C4-C7-C8 124°; C7-C8-C9-C10 -131°,0.34
3,C1-C2-C3-C4 116°; C2-C3-C4-C5 171°; C3-C4-C5-O6 3°; C3-C4-C7-C8 -96°; C7-C8-C9-C10 -126°,0.86
4,C1-C2-C3-C4 0°; C2-C3-C4-C5 72°; C3-C4-C5-O6 23°; C3-C4-C7-C8 127°; C7-C8-C9-C10 126°,1.13
5,C1-C2-C3-C4 -118°; C2-C3-C4-C5 168°; C3-C4-C5-O6 0°; C3-C4-C7-C8 -15°; C7-C8-C9-C10 127°,1.37

### C=CC[C@@H](C=O)/C=C\C1CCC1

conformer,shape,relative energy (kcal/mol)
1,C1-C2-C3-C4 114°; C2-C3-C4-C5 67°; C3-C4-C5-O6 11°; C3-C4-C7-C8 140°; C7-C8-C9-C10 122°,0.00
2,C1-C2-C3-C4 120°; C2-C3-C4-C5 176°; C3-C4-C5-O6 2°; C3-C4-C7-C8 154°; C7-C8-C9-C10 120°,0.22
3,C1-C2-C3-C4 122°; C2-C3-C4-C5 172°; C3-C4-C5-O6 5°; C3-C4-C7-C8 126°; C7-C8-C9-C10 -130°,0.27
4,C1-C2-C3-C4 -1°; C2-C3-C4-C5 169°; C3-C4-C5-O6 4°; C3-C4-C7-C8 145°; C7-C8-C9-C10 126°,0.33
5,C1-C2-C3-C4 115°; C2-C3-C4-C5 170°; C3-C4-C5-O6 -4°; C3-C4-C7-C8 -69°; C7-C8-C9-C10 -139°,0.85

### O=CC[C@@H](O)F

conformer,shape,relative energy (kcal/mol)
1,O1-C2-C3-C4 21°; C2-C3-C4-O5 -54°; C3-C4-O5-H11 49°; hydrogen bond O5-H···O1 1.96 Å,0.00
2,O1-C2-C3-C4 12°; C2-C3-C4-O5 76°; C3-C4-O5-H11 -166°,1.58
3,O1-C2-C3-C4 -16°; C2-C3-C4-O5 170°; C3-C4-O5-H11 -175°,1.90
4,O1-C2-C3-C4 147°; C2-C3-C4-O5 -53°; C3-C4-O5-H11 -175°,2.25
5,O1-C2-C3-C4 -7°; C2-C3-C4-O5 62°; C3-C4-O5-H11 -66°; hydrogen bond O5-H···O1 2.14 Å,2.62

11
O=CC[C@@H](O)F conformer 1, 0.00 kcal/mol
O 0.851 0.856 1.530
C -0.261 0.930 1.059
C -0.674 0.291 -0.240
C 0.222 -0.853 -0.680
O 1.551 -0.536 -0.743
F 0.014 -1.892 0.222
H -1.038 1.516 1.575
H -0.664 1.074 -1.002
H -1.703 -0.057 -0.154
H -0.071 -1.232 -1.657
H 1.774 -0.096 0.089

11
O=CC[C@@H](O)F conformer 2, 1.58 kcal/mol
O 1.403 -0.480 1.496
C 0.246 -0.146 1.566
C -0.552 0.377 0.402
C 0.138 0.168 -0.920
O 0.001 -1.156 -1.269
F -0.485 0.967 -1.869
H -0.292 -0.188 2.528
H -1.529 -0.106 0.378
H -0.724 1.443 0.565
H 1.181 0.479 -0.896
H 0.612 -1.358 -1.981

11
O=CC[C@@H](O)F conformer 3, 1.90 kcal/mol
O 2.137 0.224 0.651
C 1.494 -0.734 0.302
C 0.090 -0.656 -0.236
C -0.580 0.661 0.051
O -1.755 0.716 -0.672
F -0.868 0.715 1.406
H 1.932 -1.746 0.337
H -0.515 -1.463 0.178
H 0.136 -0.814 -1.316
H 0.072 1.511 -0.146
H -2.143 1.585 -0.557

11
O=CC[C@@H](O)F conformer 4, 2.25 kcal/mol
O 0.027 2.588 -0.339
C 0.175 1.521 0.202
C -0.746 0.348 -0.040
C -0.019 -0.969 0.035
O 1.060 -0.918 -0.823
F 0.437 -1.157 1.336
H 0.988 1.360 0.927
H -1.521 0.358 0.728
H -1.220 0.467 -1.012
H -0.669 -1.820 -0.173
H 1.488 -1.777 -0.841

### O=C(O)c1c(OC(=O)[C@@H]2CC[C@@H](O)S2)ccc2nccnc12

conformer,shape,relative energy (kcal/mol)
1,O1-C2-O3-H23 180°; O1-C2-C4-C5 0°; C4-C5-O6-C7 -68°; C5-O6-C7-O8 -15°; O6-C7-C9-C10 -167°; hydrogen bond O3-H···N21 1.68 Å,0.00
2,O1-C2-O3-H23 -178°; O1-C2-C4-C5 -2°; C4-C5-O6-C7 76°; C5-O6-C7-O8 7°; O6-C7-C9-C10 38°; hydrogen bond O3-H···N21 1.69 Å,1.01
3,O1-C2-O3-H23 -178°; O1-C2-C4-C5 -3°; C4-C5-O6-C7 75°; C5-O6-C7-O8 10°; O6-C7-C9-C10 48°; hydrogen bond O3-H···N21 1.69 Å,4.30
4,O1-C2-O3-H23 3°; O1-C2-C4-C5 54°; C4-C5-O6-C7 -99°; C5-O6-C7-O8 -5°; O6-C7-C9-C10 -168°,4.32
5,O1-C2-O3-H23 -4°; O1-C2-C4-C5 -60°; C4-C5-O6-C7 117°; C5-O6-C7-O8 3°; O6-C7-C9-C10 43°,4.88

### O=C(O)c1c(OC(=O)[C@@H]2CC[C@H](O)S2)ccc2nccnc12

conformer,shape,relative energy (kcal/mol)
1,O1-C2-O3-H23 -177°; O1-C2-C4-C5 -4°; C4-C5-O6-C7 68°; C5-O6-C7-O8 18°; O6-C7-C9-C10 144°; hydrogen bond O3-H···N21 1.67 Å; hydrogen bond O13-H···O1 1.96 Å,0.00
2,O1-C2-O3-H23 -180°; O1-C2-C4-C5 -1°; C4-C5-O6-C7 -101°; C5-O6-C7-O8 -4°; O6-C7-C9-C10 14°; hydrogen bond O3-H···N21 1.68 Å; hydrogen bond O13-H···O1 1.92 Å,0.75
3,O1-C2-O3-H23 2°; O1-C2-C4-C5 -79°; C4-C5-O6-C7 84°; C5-O6-C7-O8 13°; O6-C7-C9-C10 174°; hydrogen bond O13-H···O1 1.94 Å,2.18